**Computed geometry of C#C[C@@]1(F)C[C@@H]1CO, C6H7FO (isolated molecules, Å, at the energy minimum)**

Rotational constants (GHz): 3.453, 1.382, 1.309

15
C#C[C@@]1(F)C[C@@H]1CO
C 0.0797 -1.6561 2.6754
C -0.1345 -0.8713 1.7868
C -0.3560 0.0664 0.7215
F -1.6915 0.2513 0.4434
C 0.5201 1.2641 0.5463
C 0.5673 0.1349 -0.4576
C -0.0449 0.3409 -1.8151
O -0.5686 -0.8594 -2.3509
H 0.2568 -2.3500 3.4590
H 1.3372 1.3929 1.2377
H 0.0097 2.1645 0.2360
H 1.4145 -0.5350 -0.4205
H 0.7196 0.6750 -2.5138
H -0.8132 1.1151 -1.7607
H -1.2962 -1.1332 -1.7877